## Isomers (computed, isolated molecules, 298.15 K, machine-learned potential, ±0.01 eV)

### C12H22NO2PS

| isomer | relative enthalpy (eV) |
| --- | --- |
| C[C@H]1C[C@@H]2S[C@](C)(C(=O)[C@@H](N)P(C)C)C[C@@H]2O1 | 0.000 |
| C[C@H]1C[C@H]2S[C@](C)(C(=O)[C@H](N)P(C)C)C[C@@H]2O1 | 0.404 |
| C[C@H]1C[C@H]2S[C@@](C)(C(=O)[C@@H](N)P(C)C)C[C@@H]2O1 | 0.397 |
| C[C@H]1C[C@H]2S[C@@](C)(C(=O)[C@@H](N)P(C)C)C[C@H]2O1 | 0.052 |

### C7H12N2O2

| isomer | relative enthalpy (eV) |
| --- | --- |
| NCC(=O)O/N=C/C1CCC1 | 0.000 |
| NCC(=O)O/N=C\C1CCC1 | 0.031 |

### C13H15F

| isomer | relative enthalpy (eV) |
| --- | --- |
| F[C@H]1CCC=C[C@H]1Cc1ccccc1 | 0.005 |
| F[C@H]1CCC=C[C@@H]1Cc1ccccc1 | 0.000 |

### C8H12O4S2

| isomer | relative enthalpy (eV) |
| --- | --- |
| C=C[C@H](S/C=C\CC(=O)O)S(C)(=O)=O | 0.024 |
| C=C[C@H](S/C=C/CC(=O)O)S(C)(=O)=O | 0.000 |